**Geometry (calculated, gas phase, Å, at the energy minimum)**

29
C11H15NO2
H -0.7330 0.0302 3.3044
C 0.8848 -1.4312 -3.4732
C 1.7526 -1.1242 -2.4259
C -0.3326 1.9385 1.8747
H 2.0103 -0.9317 -0.3154
H -1.9040 -2.0186 -1.6364
H -2.2532 2.8510 3.4190
H 2.7899 -0.9001 -2.6403
H -1.3347 1.9569 1.4314
H 2.1375 -0.8927 -4.9752
C -0.3014 -0.5550 1.5462
C -0.0217 -1.4351 -0.7905
H -1.1212 -2.0211 -3.9633
H -0.8072 3.8751 3.5784
H 0.1816 2.8653 1.6014
C 1.3057 -1.1351 -1.1106
H 0.6268 -1.3493 -5.4830
C -0.4364 -1.7610 -3.1659
H 0.6718 0.8824 0.3221
H -1.2640 2.7721 4.8954
H 1.3967 0.6964 1.9181
O -0.8047 -0.7886 2.7948
H -1.1611 -2.3013 0.8653
C -0.5284 -1.4659 0.5889
O -0.4377 1.8608 3.2898
C -1.2367 2.8992 3.8176
C -0.8741 -1.7637 -1.8504
N 1.3468 -1.4883 -4.7935
C 0.4476 0.7349 1.3763

Structure: COCC/C(O)=C\c1ccc(N)cc1

22
C8H11BrO2
C 1.1237 2.0898 -1.4230
H 1.9096 0.1799 -1.7866
H -0.2290 -0.1276 2.4713
C 0.6143 0.0142 -0.0777
H -0.5921 1.6042 0.7381
O 1.1344 2.6042 -2.6670
C -0.6820 0.5442 0.5271
H -2.2564 -1.8778 1.0233
C 0.6231 -1.4903 -0.1307
H 1.3952 0.3494 0.6160
C -1.2729 -1.7222 1.4741
H -1.2716 -2.2854 2.4086
H 0.2133 0.3328 -2.1890
H 1.3644 -1.9509 -0.7737
H -1.9439 0.1915 2.2321
Br -2.1705 0.4643 -0.7606
O 1.2558 2.7719 -0.4388
C -1.0598 -0.2424 1.7682
C -0.2201 -2.2632 0.5552
H 1.2641 3.5557 -2.5661
H -0.1597 -3.3384 0.4409
C 0.9599 0.5962 -1.4417

Structure: O=C(O)C[C@@H]1C=CCC[C@@H]1Br

38
C12H18ClFN2O3S
H -2.0256 -2.4349 -0.7115
H -0.2792 -2.3546 4.1957
H 3.0435 0.0498 1.5177
N -3.2737 2.7238 -1.1524
H 0.3972 -2.0975 -1.1029
C -0.2549 1.7614 -2.8165
H -1.2193 0.9311 0.3752
C 0.8852 -1.2354 0.7788
C -0.0200 1.5295 -1.3247
H -1.2930 -0.5784 -2.2111
H 0.3916 2.8001 0.3975
N 2.8558 0.1486 0.5256
H 3.2386 1.0434 0.2436
H 0.9219 0.9037 0.9561
C -0.0765 -2.0046 -0.1253
H 0.9389 -0.3364 -1.7719
H 0.7803 -3.2130 3.0393
C -1.5192 -1.5632 -0.2950
H -2.8416 -0.3731 -1.4398
C 0.2713 2.8838 -0.6790
C -1.3497 0.9923 -0.7099
O -0.8802 -0.1847 2.4340
H -0.7640 2.7066 -3.0739
C -1.7705 -0.3965 -1.2470
H -0.9487 -2.9609 2.6469
H 2.0198 0.9844 -1.5496
H -0.5298 3.5892 -0.8859
O 0.0502 0.9678 -3.6704
F -0.1168 -3.3085 0.3923
H 1.7649 -1.8750 0.8775
H -1.9679 -1.3564 0.6753
O 1.4627 -0.4720 3.1819
C 1.4070 0.1565 0.3184
C -0.0762 -2.5543 3.1455
Cl 1.7672 3.6163 -1.3220
S 0.3215 -0.9775 2.4688
C -2.4306 1.9603 -0.9411
C 1.1196 0.5281 -1.1402

Structure: CS(=O)(=O)[C@@H]1[C@@H](N)C[C@](C=O)(CCl)[C@@H](C#N)CC[C@@H]1F

38
C12H18ClFN2O3S
H -1.0063 2.2496 -0.0308
H -1.5402 -1.0170 -1.5738
H -0.5514 -2.0146 -2.6019
H 2.0678 1.3598 1.6292
C -0.7166 1.2110 -0.1913
N 1.4563 -0.3582 -4.3214
H 1.5018 -0.8852 0.8716
H -0.3002 -2.5935 1.5632
S 0.8746 -0.8368 3.0457
C -1.2237 1.4115 -2.6652
C 0.2136 0.8443 0.9781
H -0.3115 1.2332 1.8594
C 0.4732 -0.2462 -1.8897
C -0.5329 -1.4105 -1.6967
H -0.7787 1.4849 -3.6553
C 0.9217 2.2346 -1.8153
H -1.6316 0.6251 -0.1350
F -1.7598 -1.3432 1.0085
C -0.4350 -1.7673 0.8643
H -1.9515 0.6057 -2.6702
H -1.0898 0.3077 3.7114
N 1.5124 1.4881 0.7905
O 1.7015 0.2661 3.4502
H -0.8801 -3.2048 -0.6060
C 0.5164 -0.6458 1.2836
H 1.7585 1.9665 -2.4836
O 0.8289 3.3448 -1.3562
C -0.6806 -0.6851 3.8703
C -0.2298 -2.3325 -0.5276
H 0.7969 -2.7018 -0.5829
C 1.0375 -0.3042 -3.2445
H 1.3880 2.4854 0.6646
H 1.3183 -0.3612 -1.2072
H -0.4504 -0.8352 4.9228
H -1.3594 -1.4533 3.5135
O 1.3415 -2.1803 3.2337
C -0.1353 1.1489 -1.6044
Cl -2.1441 2.9094 -2.4015

Structure: CS(=O)(=O)[C@@H]1[C@@H](N)C[C@](C=O)(CCl)[C@H](C#N)CC[C@@H]1F